# Computed bond dissociation enthalpies (isolated molecules, 298.15 K, ±2 kJ/mol)

## CC(=O)NCC(C)CCc1ccccc1

bond,radicals formed,bond dissociation enthalpy (kJ/mol)
C-H,CC(=O)NCC(C)CCc1cc[c]cc1 + [H],471
C-H,CC(=O)NCC(C)CCc1c[c]ccc1 + [H],470
C-H,CC(=O)NCC(C)CCc1[c]cccc1 + [H],470
N-H,CC(=O)[N]CC(C)CCc1ccccc1 + [H],449
C-C,[CH2]CC(C)CNC(C)=O + [c]1ccccc1,436
C-H,[CH2]C(CCc1ccccc1)CNC(C)=O + [H],424
C-H,CC(=O)NCC(C)[CH]Cc1ccccc1 + [H],415
C-H,[CH2]C(=O)NCC(C)CCc1ccccc1 + [H],412
C-H,C[C](CCc1ccccc1)CNC(C)=O + [H],410
C-N,C[C]=O + CC(C[NH])CCc1ccccc1,409
C-N,CC([NH])=O + [CH2]C(C)CCc1ccccc1,408
C-H,CC(=O)N[CH]C(C)CCc1ccccc1 + [H],390
C-C,C[CH]CNC(C)=O + [CH2]Cc1ccccc1,379
C-C,[CH3] + CC(CCc1ccccc1)CN[C]=O,371
C-H,CC(=O)NCC(C)C[CH]c1ccccc1 + [H],369
C-C,CC(=O)NC[CH]CCc1ccccc1 + [CH3],366
C-C,[CH2]NC(C)=O + C[CH]CCc1ccccc1,350
C-C,[CH2]C(C)CNC(C)=O + [CH2]c1ccccc1,329

## CON1CCN(S(C)(=O)=O)CC1

bond,radicals formed,bond dissociation enthalpy (kJ/mol)
C-H,[CH2]S(=O)(=O)N1CCN(OC)CC1 + [H],433
C-H,[CH2]ON1CCN(S(C)(=O)=O)CC1 + [H],405
C-H,CON1[CH]CN(S(C)(=O)=O)CC1 + [H],405
C-H,CON1C[CH]N(S(C)(=O)=O)CC1 + [H],400
C-S,CON1CCN([S](=O)=O)CC1 + [CH3],309
N-S,CON1CC[N]CC1 + C[S](=O)=O,301
N-O,C[O] + CS(=O)(=O)N1CC[N]CC1,235
C-O,[CH3] + CS(=O)(=O)N1CCN([O])CC1,230

## C[Si](C)(C)C1CCC1N

bond,radicals formed,bond dissociation enthalpy (kJ/mol)
C-H,[CH2][Si](C)(C)C1CCC1N + [H],423
C-H,C[Si](C)(C)C1C[CH]C1N + [H],421
N-H,C[Si](C)(C)C1CCC1[NH] + [H],416
C-H,C[Si](C)(C)C1[CH]CC1N + [H],414
C-H,C[Si](C)(C)[C]1CCC1N + [H],399
C-Si,[CH3] + C[Si](C)C1CCC1N,386
C-H,C[Si](C)(C)C1CC[C]1N + [H],384
C-Si,C[Si](C)C + NC1[CH]CC1,378
C-N,C[Si](C)(C)C1[CH]CC1 + [NH2],364

## O=C(C=CCCl)OCc1ccc(Cl)cc1

bond,radicals formed,bond dissociation enthalpy (kJ/mol)
C-H,O=C(C=CCCl)OCc1c[c]c(Cl)cc1 + [H],479
C-H,O=C([C]=CCCl)OCc1ccc(Cl)cc1 + [H],473
C-H,O=C(C=CCCl)OCc1[c]cc(Cl)cc1 + [H],473
C-H,O=C(C=[C]CCl)OCc1ccc(Cl)cc1 + [H],460
C-C,O=[C]OCc1ccc(Cl)cc1 + [CH]=CCCl,444
C-C,[CH2]OC(=O)C=CCCl + Clc1cc[c]cc1,428
C-C,[CH]=CC(=O)OCc1ccc(Cl)cc1 + [CH2]Cl,421
C-O,O=[C]C=CCCl + [O]Cc1ccc(Cl)cc1,419
C-Cl,O=C(C=CCCl)OCc1cc[c]cc1 + [Cl],406
C-H,O=C(C=CCCl)O[CH]c1ccc(Cl)cc1 + [H],359
C-H,O=C(C=C[CH]Cl)OCc1ccc(Cl)cc1 + [H],342
C-O,[O]C(=O)C=CCCl + [CH2]c1ccc(Cl)cc1,322
C-Cl,[CH2]C=CC(=O)OCc1ccc(Cl)cc1 + [Cl],280